Geometry of C=C/C=N\C(=O)C[N+](=O)[O-], C5H6N2O3 (computed, gas phase, Å, at the energy minimum)

Rotational constants (GHz): 1.981, 1.004, 0.794

16
C=C/C=N\C(=O)C[N+](=O)[O-] C5H6N2O3
C -1.096 0.314 -0.969
H -0.538 1.813 -2.424
H -0.227 0.115 -2.911
O 1.670 -0.029 -1.086
C -0.215 0.830 -2.095
N -0.890 0.962 0.243
C -0.478 0.349 1.284
H -0.404 0.935 2.197
N 1.200 0.953 -1.646
H 0.646 -2.581 2.639
O 1.791 1.992 -1.874
C -0.080 -1.049 1.378
C 0.345 -1.549 2.542
H -0.135 -1.659 0.487
O -1.987 -0.470 -1.190
H 0.398 -0.928 3.426